Bond dissociation enthalpies (computed, isolated molecules, 298.15 K, from a machine-learned potential, ±0.4 kcal/mol)

CBCF

| bond | radicals formed | bond dissociation enthalpy (kcal/mol) |
| --- | --- | --- |
| C-B | [CH3] + [BH]CF | 106.3 |
| C-B | [BH]C + [CH2]F | 102.6 |
| C-F | [CH2]BC + [F] | 103.0 |
| C-H | [CH2]BCF + [H] | 95.2 |
| B-H | C[B]CF + [H] | 104.2 |
| C-H | CB[CH]F + [H] | 86.6 |

CBCN

| bond | radicals formed | bond dissociation enthalpy (kcal/mol) |
| --- | --- | --- |
| C-B | [CH3] + [BH]CN | 104.8 |
| C-B | [BH]C + [CH2]N | 93.8 |
| C-N | [CH2]BC + [NH2] | 76.4 |
| C-H | [CH2]BCN + [H] | 95.4 |
| B-H | C[B]CN + [H] | 104.1 |
| C-H | CB[CH]N + [H] | 71.4 |
| N-H | CBC[NH] + [H] | 98.3 |

CBCP(C)C

| bond | radicals formed | bond dissociation enthalpy (kcal/mol) |
| --- | --- | --- |
| C-B | [CH3] + [BH]CP(C)C | 104.8 |
| C-B | [BH]C + [CH2]P(C)C | 99.5 |
| C-P | [CH2]BC + C[P]C | 67.4 |
| C-P | CBC[P]C + [CH3] | 71.3 |
| C-H | [CH2]BCP(C)C + [H] | 95.3 |
| B-H | C[B]CP(C)C + [H] | 103.5 |
| C-H | CB[CH]P(C)C + [H] | 84.6 |
| C-H | [CH2]P(C)CBC + [H] | 97.4 |